# Deprotonation enthalpies (calculated, isolated molecules, 298.15 K, machine-learned potential, ±2 kJ/mol)

## COCBC[N+](=O)[O-]

ion formed: atom | deprotonation enthalpy (kJ/mol)
COCB[CH-][N+](=O)[O-]: C | 1378

## NCCC(=O)CC(O)OC(F)(F)F

NC[CH-]C(=O)CC(O)OC(F)(F)F: C | 1425

## NS(=O)(=O)c1cnsn1

[NH-]S(=O)(=O)c1cnsn1: N | 1394